Calculated bond lengths and angles (isolated molecules, atoms numbered as in the SMILES, hydrogens last):

**O=C(CC(F)F)/N=C\c1ccc(C(F)(F)F)cc1**

{"bond": "O1=C2", "length_angstrom": 1.209}
{"bond": "C2-C3", "length_angstrom": 1.515}
{"bond": "C3-C4", "length_angstrom": 1.505}
{"bond": "C4-F5", "length_angstrom": 1.361}
{"bond": "C4-F6", "length_angstrom": 1.358}
{"bond": "C2-N7", "length_angstrom": 1.390}
{"bond": "N7=C8", "length_angstrom": 1.271}
{"bond": "C8-C9", "length_angstrom": 1.474}
{"bond": "C9:C10", "length_angstrom": 1.399}
{"bond": "C10:C11", "length_angstrom": 1.384}
{"bond": "C11:C12", "length_angstrom": 1.392}
{"bond": "C12-C13", "length_angstrom": 1.502}
{"bond": "C13-F14", "length_angstrom": 1.333}
{"bond": "C13-F15", "length_angstrom": 1.339}
{"bond": "C13-F16", "length_angstrom": 1.340}
{"bond": "C12:C17", "length_angstrom": 1.389}
{"bond": "C17:C18", "length_angstrom": 1.389}
{"bond": "C18:C9", "length_angstrom": 1.397}

{"angle": "O1-C2-C3", "value_degrees": 123.0}
{"angle": "O1-C2-N7", "value_degrees": 123.0}
{"angle": "C3-C2-N7", "value_degrees": 113.5}
{"angle": "C2-C3-C4", "value_degrees": 111.3}
{"angle": "C3-C4-F5", "value_degrees": 109.5}
{"angle": "C3-C4-F6", "value_degrees": 109.3}
{"angle": "F5-C4-F6", "value_degrees": 106.9}
{"angle": "C2-N7-C8", "value_degrees": 126.6}
{"angle": "N7-C8-C9", "value_degrees": 129.7}
{"angle": "C8-C9-C10", "value_degrees": 116.6}
{"angle": "C8-C9-C18", "value_degrees": 124.2}
{"angle": "C10-C9-C18", "value_degrees": 119.3}
{"angle": "C9-C10-C11", "value_degrees": 120.8}
{"angle": "C10-C11-C12", "value_degrees": 119.3}

**O=C(CC(F)F)/N=C\c1ccc([N+](=O)[O-])cc1**

{"bond": "O1=C2", "length_angstrom": 1.209}
{"bond": "C2-C3", "length_angstrom": 1.515}
{"bond": "C3-C4", "length_angstrom": 1.505}
{"bond": "C4-F5", "length_angstrom": 1.358}
{"bond": "C4-F6", "length_angstrom": 1.362}
{"bond": "C2-N7", "length_angstrom": 1.390}
{"bond": "N7=C8", "length_angstrom": 1.270}
{"bond": "C8-C9", "length_angstrom": 1.475}
{"bond": "C9:C10", "length_angstrom": 1.399}
{"bond": "C10:C11", "length_angstrom": 1.387}
{"bond": "C11:C12", "length_angstrom": 1.386}
{"bond": "C12-N13", "length_angstrom": 1.471}
{"bond": "N13=O14", "length_angstrom": 1.222}
{"bond": "N13-O15", "length_angstrom": 1.221}
{"bond": "C12:C16", "length_angstrom": 1.385}
{"bond": "C16:C17", "length_angstrom": 1.386}
{"bond": "C17:C9", "length_angstrom": 1.399}

{"angle": "O1-C2-C3", "value_degrees": 123.0}
{"angle": "O1-C2-N7", "value_degrees": 123.0}
{"angle": "C3-C2-N7", "value_degrees": 113.6}
{"angle": "C2-C3-C4", "value_degrees": 111.2}
{"angle": "C3-C4-F5", "value_degrees": 109.4}
{"angle": "C3-C4-F6", "value_degrees": 109.4}
{"angle": "F5-C4-F6", "value_degrees": 107.0}
{"angle": "C2-N7-C8", "value_degrees": 126.9}
{"angle": "N7-C8-C9", "value_degrees": 129.6}
{"angle": "C8-C9-C10", "value_degrees": 124.0}
{"angle": "C8-C9-C17", "value_degrees": 116.5}
{"angle": "C10-C9-C17", "value_degrees": 119.5}
{"angle": "C9-C10-C11", "value_degrees": 120.1}
{"angle": "C10-C11-C12", "value_degrees": 118.8}

**O=C(CC1CC1)/N=C\CO**

{"bond": "O1=C2", "length_angstrom": 1.215}
{"bond": "C2-C3", "length_angstrom": 1.512}
{"bond": "C3-C4", "length_angstrom": 1.504}
{"bond": "C4-C5", "length_angstrom": 1.502}
{"bond": "C5-C6", "length_angstrom": 1.505}
{"bond": "C2-N7", "length_angstrom": 1.396}
{"bond": "N7=C8", "length_angstrom": 1.264}
{"bond": "C8-C9", "length_angstrom": 1.505}
{"bond": "C9-O10", "length_angstrom": 1.401}
{"bond": "C6-C4", "length_angstrom": 1.502}

{"angle": "O1-C2-C3", "value_degrees": 122.7}
{"angle": "O1-C2-N7", "value_degrees": 121.7}
{"angle": "C3-C2-N7", "value_degrees": 115.2}
{"angle": "C2-C3-C4", "value_degrees": 115.3}
{"angle": "C3-C4-C5", "value_degrees": 118.8}
{"angle": "C3-C4-C6", "value_degrees": 118.8}
{"angle": "C5-C4-C6", "value_degrees": 60.1}
{"angle": "C4-C5-C6", "value_degrees": 59.9}
{"angle": "C5-C6-C4", "value_degrees": 60.0}
{"angle": "C2-N7-C8", "value_degrees": 124.5}
{"angle": "N7-C8-C9", "value_degrees": 127.9}
{"angle": "C8-C9-O10", "value_degrees": 115.3}

**O=C(CC1CC1)/N=C/F**

{"bond": "O1=C2", "length_angstrom": 1.206}
{"bond": "C2-C3", "length_angstrom": 1.505}
{"bond": "C3-C4", "length_angstrom": 1.509}
{"bond": "C4-C5", "length_angstrom": 1.504}
{"bond": "C5-C6", "length_angstrom": 1.505}
{"bond": "C2-N7", "length_angstrom": 1.422}
{"bond": "N7=C8", "length_angstrom": 1.249}
{"bond": "C8-F9", "length_angstrom": 1.324}
{"bond": "C6-C4", "length_angstrom": 1.499}

{"angle": "O1-C2-C3", "value_degrees": 124.6}
{"angle": "O1-C2-N7", "value_degrees": 122.1}
{"angle": "C3-C2-N7", "value_degrees": 113.3}
{"angle": "C2-C3-C4", "value_degrees": 111.5}
{"angle": "C3-C4-C5", "value_degrees": 118.4}
{"angle": "C3-C4-C6", "value_degrees": 119.1}
{"angle": "C5-C4-C6", "value_degrees": 60.2}
{"angle": "C4-C5-C6", "value_degrees": 59.7}
{"angle": "C5-C6-C4", "value_degrees": 60.1}
{"angle": "C2-N7-C8", "value_degrees": 115.9}
{"angle": "N7-C8-F9", "value_degrees": 120.2}